Conformers (calculated, gas phase, atoms numbered as in the SMILES, hydrogens last, ±0.4 kJ/mol):

CC(=O)Nc1cn[nH]n1:

| conformer | shape | energy above the lowest (kJ/mol) |
| --- | --- | --- |
| 1 | C1-C2-N4-C5 -180°; C2-N4-C5-C6 1° | 0.0 |
| 2 | C1-C2-N4-C5 -179°; C2-N4-C5-C6 -1° | 0.4 |
| 3 | C1-C2-N4-C5 0°; C2-N4-C5-C6 0° | 14.9 |
| 4 | C1-C2-N4-C5 -1°; C2-N4-C5-C6 180° | 15.8 |

CC(=O)Nc1cnc(Br)c(NC(=O)c2cc(C=O)n[nH]2)c1:

| conformer | shape | energy above the lowest (kJ/mol) |
| --- | --- | --- |
| 1 | C1-C2-N4-C5 -177°; C2-N4-C5-C6 -2°; C8-C10-N11-C12 180°; C10-N11-C12-O13 0°; N11-C12-C14-C15 0° | 0.0 |
| 2 | C1-C2-N4-C5 178°; C2-N4-C5-C6 1°; C8-C10-N11-C12 -180°; C10-N11-C12-O13 1°; N11-C12-C14-C15 1° | 0.1 |
| 3 | C1-C2-N4-C5 -177°; C2-N4-C5-C6 177°; C8-C10-N11-C12 179°; C10-N11-C12-O13 0°; N11-C12-C14-C15 0° | 3.1 |
| 4 | C1-C2-N4-C5 -2°; C2-N4-C5-C6 46°; C8-C10-N11-C12 176°; C10-N11-C12-O13 1°; N11-C12-C14-C15 0° | 13.6 |
| 5 | C1-C2-N4-C5 -179°; C2-N4-C5-C6 0°; C8-C10-N11-C12 -178°; C10-N11-C12-O13 0°; N11-C12-C14-C15 2° | 16.1 |

CC(=O)Nc1cnc(C#C/C=C/[C@@H]2CCCNC2)cn1:

| conformer | shape | energy above the lowest (kJ/mol) |
| --- | --- | --- |
| 1 | C1-C2-N4-C5 179°; C2-N4-C5-C6 -2°; C11-C12-C13-C14 -2°; C12 on C13 equatorial | 0.0 |
| 2 | C1-C2-N4-C5 178°; C2-N4-C5-C6 1°; C11-C12-C13-C14 -119°; C12 on C13 equatorial | 0.5 |
| 3 | C1-C2-N4-C5 1°; C2-N4-C5-C6 -176°; C11-C12-C13-C14 123°; C12 on C13 equatorial | 14.2 |
| 4 | C1-C2-N4-C5 -3°; C2-N4-C5-C6 33°; C11-C12-C13-C14 123°; C12 on C13 equatorial | 18.3 |